Dumbbell cut from magnesium oxide, Mg14O14, calculated

Root-mean-square spreads of the atoms along three axes (Å): as cut 4.9 × 1.6 × 1.3, relaxed 2.7 × 1.6 × 1.1

Energy released: 27.3 eV, ±2%

* * *

House cut from lithium fluoride, Li21F21, heated, 1.5 ps at each temperature

| temperature (K) | bonds left from before heating | pieces | outcome |
| --- | --- | --- | --- |
| 300 | 95% | 1 | bends but holds |
| 700 | 93% | 1 | bends but holds |
| 1100 | 66% | 1 | loses its order |
| 1600 | 45% | 1 | loses its order |
| 2200 | 20% | 1 | loses its order |

Relaxed (Å):
F -1.76 -1.91 2.02
Li -1.92 -1.88 3.85
F -2.31 -1.78 5.65
Li -1.77 -0.00 1.98
F -1.97 -0.00 3.81
Li -2.55 0.00 5.53
F -1.76 1.90 2.01
Li -1.92 1.88 3.84
F -2.31 1.78 5.65
Li 0.02 -1.90 2.20
F 0.03 -2.01 4.15
Li -0.56 -1.85 6.08
F 0.05 -1.85 7.81
F 0.11 -0.00 2.08
Li -0.02 -0.00 4.09
F 0.04 0.00 5.95
Li 0.11 0.00 7.83
Li 0.03 1.90 2.20
F 0.04 2.01 4.15
Li -0.56 1.85 6.08
F 0.05 1.86 7.81
F 1.88 -2.01 2.11
Li 1.92 -1.97 4.08
F 2.43 -1.99 5.99
Li 1.78 -1.79 7.66
Li 1.90 -0.00 2.10
F 2.07 -0.00 4.05
Li 2.09 0.00 5.95
F 2.05 0.00 7.87
F 1.88 2.00 2.11
Li 1.92 1.96 4.08
F 2.44 1.99 5.98
Li 1.78 1.79 7.66
Li 3.64 -1.81 2.04
F 4.08 -1.95 3.75
Li 4.14 -1.74 5.51
F 3.79 -0.00 1.83
Li 4.02 -0.00 3.77
F 4.44 -0.00 5.62
Li 3.64 1.80 2.04
F 4.08 1.95 3.75
Li 4.15 1.74 5.51

* * *

Table cut from lithium fluoride, Li15F15

Root-mean-square spreads of the atoms along three axes (Å): as cut 3.0 × 2.6 × 1.5, relaxed 2.4 × 1.8 × 1.4

Energy released: 12.9 eV, ±2%